## Bond strengths (calculated, gas phase, 298.15 K, machine-learned potential, ±0.6 kcal/mol)

### COC(=O)c1cccc(S(C)(=O)=O)c1[N+](=O)[O-]

{"bond": "C-N", "radicals_formed": "COC(=O)c1[c]c(S(C)(=O)=O)ccc1 + O=[N+][O-]", "bond_dissociation_enthalpy_kcal_per_mol": 64.4}
{"bond": "C-S", "radicals_formed": "COC(=O)c1cccc([S](=O)=O)c1[N+](=O)[O-] + methyl radical, [CH3]", "bond_dissociation_enthalpy_kcal_per_mol": 73.7}
{"bond": "C-S", "radicals_formed": "COC(=O)c1ccc[c]c1[N+](=O)[O-] + C[S](=O)=O", "bond_dissociation_enthalpy_kcal_per_mol": 80.4}
{"bond": "C-O", "radicals_formed": "methyl radical, [CH3] + CS(=O)(=O)c1cccc(C([O])=O)c1[N+](=O)[O-]", "bond_dissociation_enthalpy_kcal_per_mol": 90.9}
{"bond": "C-H", "radicals_formed": "[CH2]OC(=O)c1cccc(S(C)(=O)=O)c1[N+](=O)[O-] + hydrogen atom, [H]", "bond_dissociation_enthalpy_kcal_per_mol": 100.2}
{"bond": "C-O", "radicals_formed": "methoxy radical, C[O] + CS(=O)(=O)c1cccc([C]=O)c1[N+](=O)[O-]", "bond_dissociation_enthalpy_kcal_per_mol": 101.1}
{"bond": "C-H", "radicals_formed": "[CH2]S(=O)(=O)c1cccc(C(=O)OC)c1[N+](=O)[O-] + hydrogen atom, [H]", "bond_dissociation_enthalpy_kcal_per_mol": 104.3}
{"bond": "C-C", "radicals_formed": "CO[C]=O + CS(=O)(=O)c1ccc[c]c1[N+](=O)[O-]", "bond_dissociation_enthalpy_kcal_per_mol": 106.0}
{"bond": "C-H", "radicals_formed": "COC(=O)c1c[c]cc(S(C)(=O)=O)c1[N+](=O)[O-] + hydrogen atom, [H]", "bond_dissociation_enthalpy_kcal_per_mol": 114.1}
{"bond": "C-H", "radicals_formed": "COC(=O)c1[c]ccc(S(C)(=O)=O)c1[N+](=O)[O-] + hydrogen atom, [H]", "bond_dissociation_enthalpy_kcal_per_mol": 115.2}
{"bond": "C-H", "radicals_formed": "COC(=O)c1cc[c]c(S(C)(=O)=O)c1[N+](=O)[O-] + hydrogen atom, [H]", "bond_dissociation_enthalpy_kcal_per_mol": 115.3}

### COC(=O)c1cccc(SC)c1Cl

{"bond": "C-S", "radicals_formed": "COC(=O)c1cccc([S])c1Cl + methyl radical, [CH3]", "bond_dissociation_enthalpy_kcal_per_mol": 68.1}
{"bond": "C-O", "radicals_formed": "methyl radical, [CH3] + CSc1cccc(C([O])=O)c1Cl", "bond_dissociation_enthalpy_kcal_per_mol": 85.7}
{"bond": "C-S", "radicals_formed": "COC(=O)c1ccc[c]c1Cl + C[S]", "bond_dissociation_enthalpy_kcal_per_mol": 85.9}
{"bond": "C-Cl", "radicals_formed": "COC(=O)c1[c]c(SC)ccc1 + chlorine atom, [Cl]", "bond_dissociation_enthalpy_kcal_per_mol": 89.7}
{"bond": "C-H", "radicals_formed": "[CH2]Sc1cccc(C(=O)OC)c1Cl + hydrogen atom, [H]", "bond_dissociation_enthalpy_kcal_per_mol": 95.2}
{"bond": "C-O", "radicals_formed": "methoxy radical, C[O] + CSc1cccc([C]=O)c1Cl", "bond_dissociation_enthalpy_kcal_per_mol": 97.5}
{"bond": "C-H", "radicals_formed": "[CH2]OC(=O)c1cccc(SC)c1Cl + hydrogen atom, [H]", "bond_dissociation_enthalpy_kcal_per_mol": 99.4}
{"bond": "C-C", "radicals_formed": "CO[C]=O + CSc1ccc[c]c1Cl", "bond_dissociation_enthalpy_kcal_per_mol": 103.2}
{"bond": "C-H", "radicals_formed": "COC(=O)c1cc[c]c(SC)c1Cl + hydrogen atom, [H]", "bond_dissociation_enthalpy_kcal_per_mol": 113.2}
{"bond": "C-H", "radicals_formed": "COC(=O)c1c[c]cc(SC)c1Cl + hydrogen atom, [H]", "bond_dissociation_enthalpy_kcal_per_mol": 113.4}
{"bond": "C-H", "radicals_formed": "COC(=O)c1[c]ccc(SC)c1Cl + hydrogen atom, [H]", "bond_dissociation_enthalpy_kcal_per_mol": 113.6}

### COC(=O)c1cccc([N+](=O)[O-])c1C(C)C

{"bond": "C-N", "radicals_formed": "COC(=O)c1ccc[c]c1C(C)C + O=[N+][O-]", "bond_dissociation_enthalpy_kcal_per_mol": 65.6}
{"bond": "C-C", "radicals_formed": "C[CH]c1c(C(=O)OC)cccc1[N+](=O)[O-] + methyl radical, [CH3]", "bond_dissociation_enthalpy_kcal_per_mol": 77.0}
{"bond": "C-O", "radicals_formed": "methyl radical, [CH3] + CC(C)c1c(C([O])=O)cccc1[N+](=O)[O-]", "bond_dissociation_enthalpy_kcal_per_mol": 87.0}
{"bond": "C-H", "radicals_formed": "COC(=O)c1cccc([N+](=O)[O-])c1[C](C)C + hydrogen atom, [H]", "bond_dissociation_enthalpy_kcal_per_mol": 87.9}
{"bond": "C-C", "radicals_formed": "COC(=O)c1[c]c([N+](=O)[O-])ccc1 + isopropyl radical, C[CH]C", "bond_dissociation_enthalpy_kcal_per_mol": 95.6}
{"bond": "C-O", "radicals_formed": "methoxy radical, C[O] + CC(C)c1c([C]=O)cccc1[N+](=O)[O-]", "bond_dissociation_enthalpy_kcal_per_mol": 97.3}
{"bond": "C-H", "radicals_formed": "[CH2]OC(=O)c1cccc([N+](=O)[O-])c1C(C)C + hydrogen atom, [H]", "bond_dissociation_enthalpy_kcal_per_mol": 99.7}
{"bond": "C-C", "radicals_formed": "CO[C]=O + CC(C)c1[c]cccc1[N+](=O)[O-]", "bond_dissociation_enthalpy_kcal_per_mol": 100.1}
{"bond": "C-H", "radicals_formed": "[CH2]C(C)c1c(C(=O)OC)cccc1[N+](=O)[O-] + hydrogen atom, [H]", "bond_dissociation_enthalpy_kcal_per_mol": 100.3}
{"bond": "C-H", "radicals_formed": "COC(=O)c1[c]ccc([N+](=O)[O-])c1C(C)C + hydrogen atom, [H]", "bond_dissociation_enthalpy_kcal_per_mol": 113.5}
{"bond": "C-H", "radicals_formed": "COC(=O)c1c[c]cc([N+](=O)[O-])c1C(C)C + hydrogen atom, [H]", "bond_dissociation_enthalpy_kcal_per_mol": 114.0}
{"bond": "C-H", "radicals_formed": "COC(=O)c1cc[c]c([N+](=O)[O-])c1C(C)C + hydrogen atom, [H]", "bond_dissociation_enthalpy_kcal_per_mol": 114.9}

### COc1c(Br)cccc1C1CC1

{"bond": "C-O", "radicals_formed": "methyl radical, [CH3] + [O]c1c(Br)cccc1C1CC1", "bond_dissociation_enthalpy_kcal_per_mol": 59.9}
{"bond": "C-Br", "radicals_formed": "COc1[c]cccc1C1CC1 + bromine atom, [Br]", "bond_dissociation_enthalpy_kcal_per_mol": 79.4}
{"bond": "C-H", "radicals_formed": "COc1c(Br)cccc1[C]1CC1 + hydrogen atom, [H]", "bond_dissociation_enthalpy_kcal_per_mol": 97.6}
{"bond": "C-H", "radicals_formed": "[CH2]Oc1c(Br)cccc1C1CC1 + hydrogen atom, [H]", "bond_dissociation_enthalpy_kcal_per_mol": 98.0}
{"bond": "C-O", "radicals_formed": "methoxy radical, C[O] + Brc1[c]c(C2CC2)ccc1", "bond_dissociation_enthalpy_kcal_per_mol": 98.8}
{"bond": "C-H", "radicals_formed": "COc1c(Br)cccc1C1[CH]C1 + hydrogen atom, [H]", "bond_dissociation_enthalpy_kcal_per_mol": 108.5}
{"bond": "C-C", "radicals_formed": "COc1[c]cccc1Br + [CH]1CC1", "bond_dissociation_enthalpy_kcal_per_mol": 110.4}
{"bond": "C-H", "radicals_formed": "COc1c(C2CC2)[c]ccc1Br + hydrogen atom, [H]", "bond_dissociation_enthalpy_kcal_per_mol": 112.2}
{"bond": "C-H", "radicals_formed": "COc1c(Br)c[c]cc1C1CC1 + hydrogen atom, [H]", "bond_dissociation_enthalpy_kcal_per_mol": 113.0}
{"bond": "C-H", "radicals_formed": "COc1c(Br)[c]ccc1C1CC1 + hydrogen atom, [H]", "bond_dissociation_enthalpy_kcal_per_mol": 114.0}

### COc1c(C(C)(C)C)cccc1S(C)(=O)=O

{"bond": "C-O", "radicals_formed": "methyl radical, [CH3] + CC(C)(C)c1cccc(S(C)(=O)=O)c1[O]", "bond_dissociation_enthalpy_kcal_per_mol": 59.7}
{"bond": "C-S", "radicals_formed": "COc1c([S](=O)=O)cccc1C(C)(C)C + methyl radical, [CH3]", "bond_dissociation_enthalpy_kcal_per_mol": 73.4}
{"bond": "C-C", "radicals_formed": "COc1c([C](C)C)cccc1S(C)(=O)=O + methyl radical, [CH3]", "bond_dissociation_enthalpy_kcal_per_mol": 73.6}
{"bond": "C-S", "radicals_formed": "COc1[c]cccc1C(C)(C)C + C[S](=O)=O", "bond_dissociation_enthalpy_kcal_per_mol": 77.6}
{"bond": "C-C", "radicals_formed": "COc1[c]cccc1S(C)(=O)=O + tert-butyl radical, C[C](C)C", "bond_dissociation_enthalpy_kcal_per_mol": 93.5}
{"bond": "C-O", "radicals_formed": "methoxy radical, C[O] + CC(C)(C)c1[c]c(S(C)(=O)=O)ccc1", "bond_dissociation_enthalpy_kcal_per_mol": 95.0}
{"bond": "C-H", "radicals_formed": "[CH2]Oc1c(C(C)(C)C)cccc1S(C)(=O)=O + hydrogen atom, [H]", "bond_dissociation_enthalpy_kcal_per_mol": 97.5}
{"bond": "C-H", "radicals_formed": "[CH2]C(C)(C)c1cccc(S(C)(=O)=O)c1OC + hydrogen atom, [H]", "bond_dissociation_enthalpy_kcal_per_mol": 102.2}
{"bond": "C-H", "radicals_formed": "[CH2]S(=O)(=O)c1cccc(C(C)(C)C)c1OC + hydrogen atom, [H]", "bond_dissociation_enthalpy_kcal_per_mol": 104.4}
{"bond": "C-H", "radicals_formed": "COc1c(C(C)(C)C)[c]ccc1S(C)(=O)=O + hydrogen atom, [H]", "bond_dissociation_enthalpy_kcal_per_mol": 110.3}
{"bond": "C-H", "radicals_formed": "COc1c(C(C)(C)C)c[c]cc1S(C)(=O)=O + hydrogen atom, [H]", "bond_dissociation_enthalpy_kcal_per_mol": 113.3}
{"bond": "C-H", "radicals_formed": "COc1c(S(C)(=O)=O)[c]ccc1C(C)(C)C + hydrogen atom, [H]", "bond_dissociation_enthalpy_kcal_per_mol": 115.0}

### COc1c(C2CC2)cccc1[N+](=O)[O-]

{"bond": "C-O", "radicals_formed": "methyl radical, [CH3] + [O]c1c(C2CC2)cccc1[N+](=O)[O-]", "bond_dissociation_enthalpy_kcal_per_mol": 62.9}
{"bond": "C-N", "radicals_formed": "COc1[c]cccc1C1CC1 + O=[N+][O-]", "bond_dissociation_enthalpy_kcal_per_mol": 67.5}
{"bond": "C-O", "radicals_formed": "methoxy radical, C[O] + O=[N+]([O-])c1[c]c(C2CC2)ccc1", "bond_dissociation_enthalpy_kcal_per_mol": 96.6}
{"bond": "C-H", "radicals_formed": "COc1c([C]2CC2)cccc1[N+](=O)[O-] + hydrogen atom, [H]", "bond_dissociation_enthalpy_kcal_per_mol": 97.6}
{"bond": "C-H", "radicals_formed": "[CH2]Oc1c(C2CC2)cccc1[N+](=O)[O-] + hydrogen atom, [H]", "bond_dissociation_enthalpy_kcal_per_mol": 98.4}
{"bond": "C-H", "radicals_formed": "COc1c(C2[CH]C2)cccc1[N+](=O)[O-] + hydrogen atom, [H]", "bond_dissociation_enthalpy_kcal_per_mol": 108.4}
{"bond": "C-C", "radicals_formed": "COc1[c]cccc1[N+](=O)[O-] + [CH]1CC1", "bond_dissociation_enthalpy_kcal_per_mol": 111.7}
{"bond": "C-H", "radicals_formed": "COc1c(C2CC2)[c]ccc1[N+](=O)[O-] + hydrogen atom, [H]", "bond_dissociation_enthalpy_kcal_per_mol": 112.1}
{"bond": "C-H", "radicals_formed": "COc1c(C2CC2)c[c]cc1[N+](=O)[O-] + hydrogen atom, [H]", "bond_dissociation_enthalpy_kcal_per_mol": 113.7}
{"bond": "C-H", "radicals_formed": "COc1c([N+](=O)[O-])[c]ccc1C1CC1 + hydrogen atom, [H]", "bond_dissociation_enthalpy_kcal_per_mol": 115.5}

### COc1c(C=O)cccc1Cc1ccccc1

{"bond": "C-O", "radicals_formed": "methyl radical, [CH3] + [O]c1c(C=O)cccc1Cc1ccccc1", "bond_dissociation_enthalpy_kcal_per_mol": 61.6}
{"bond": "C-H", "radicals_formed": "COc1c([CH]c2ccccc2)cccc1C=O + hydrogen atom, [H]", "bond_dissociation_enthalpy_kcal_per_mol": 83.8}
{"bond": "C-C", "radicals_formed": "COc1[c]cccc1C=O + benzyl radical, [CH2]c1ccccc1", "bond_dissociation_enthalpy_kcal_per_mol": 89.1}
{"bond": "C-H", "radicals_formed": "COc1c([C]=O)cccc1Cc1ccccc1 + hydrogen atom, [H]", "bond_dissociation_enthalpy_kcal_per_mol": 90.4}
{"bond": "C-C", "radicals_formed": "[CH2]c1cccc(C=O)c1OC + phenyl radical, [c]1ccccc1", "bond_dissociation_enthalpy_kcal_per_mol": 91.7}
{"bond": "C-C", "radicals_formed": "COc1[c]cccc1Cc1ccccc1 + formyl radical, [CH]=O", "bond_dissociation_enthalpy_kcal_per_mol": 96.0}
{"bond": "C-H", "radicals_formed": "[CH2]Oc1c(C=O)cccc1Cc1ccccc1 + hydrogen atom, [H]", "bond_dissociation_enthalpy_kcal_per_mol": 97.3}
{"bond": "C-O", "radicals_formed": "methoxy radical, C[O] + O=Cc1[c]c(Cc2ccccc2)ccc1", "bond_dissociation_enthalpy_kcal_per_mol": 100.0}
{"bond": "C-H", "radicals_formed": "COc1c(Cc2ccccc2)[c]ccc1C=O + hydrogen atom, [H]", "bond_dissociation_enthalpy_kcal_per_mol": 112.4}
{"bond": "C-H", "radicals_formed": "COc1c(C=O)cccc1Cc1c[c]ccc1 + hydrogen atom, [H]", "bond_dissociation_enthalpy_kcal_per_mol": 112.5}
{"bond": "C-H", "radicals_formed": "COc1c(C=O)cccc1Cc1[c]cccc1 + hydrogen atom, [H]", "bond_dissociation_enthalpy_kcal_per_mol": 112.8}
{"bond": "C-H", "radicals_formed": "COc1c(C=O)cccc1Cc1cc[c]cc1 + hydrogen atom, [H]", "bond_dissociation_enthalpy_kcal_per_mol": 113.0}
{"bond": "C-H", "radicals_formed": "COc1c(C=O)c[c]cc1Cc1ccccc1 + hydrogen atom, [H]", "bond_dissociation_enthalpy_kcal_per_mol": 113.2}
{"bond": "C-H", "radicals_formed": "COc1c(C=O)[c]ccc1Cc1ccccc1 + hydrogen atom, [H]", "bond_dissociation_enthalpy_kcal_per_mol": 114.8}

### COc1c(CN)cccc1N(C)C

{"bond": "C-O", "radicals_formed": "methyl radical, [CH3] + CN(C)c1cccc(CN)c1[O]", "bond_dissociation_enthalpy_kcal_per_mol": 54.1}
{"bond": "C-N", "radicals_formed": "C[N]c1cccc(CN)c1OC + methyl radical, [CH3]", "bond_dissociation_enthalpy_kcal_per_mol": 69.2}
{"bond": "C-N", "radicals_formed": "[CH2]c1cccc(N(C)C)c1OC + amino radical, [NH2]", "bond_dissociation_enthalpy_kcal_per_mol": 74.1}
{"bond": "C-H", "radicals_formed": "COc1c([CH]N)cccc1N(C)C + hydrogen atom, [H]", "bond_dissociation_enthalpy_kcal_per_mol": 81.4}
{"bond": "C-N", "radicals_formed": "COc1[c]cccc1CN + C[N]C", "bond_dissociation_enthalpy_kcal_per_mol": 91.1}
{"bond": "C-H", "radicals_formed": "[CH2]N(C)c1cccc(CN)c1OC + hydrogen atom, [H]", "bond_dissociation_enthalpy_kcal_per_mol": 91.6}
{"bond": "C-C", "radicals_formed": "COc1[c]cccc1N(C)C + [CH2]N", "bond_dissociation_enthalpy_kcal_per_mol": 94.9}
{"bond": "C-H", "radicals_formed": "[CH2]Oc1c(CN)cccc1N(C)C + hydrogen atom, [H]", "bond_dissociation_enthalpy_kcal_per_mol": 97.5}
{"bond": "C-O", "radicals_formed": "methoxy radical, C[O] + CN(C)c1[c]c(CN)ccc1", "bond_dissociation_enthalpy_kcal_per_mol": 98.1}
{"bond": "N-H", "radicals_formed": "COc1c(C[NH])cccc1N(C)C + hydrogen atom, [H]", "bond_dissociation_enthalpy_kcal_per_mol": 101.5}
{"bond": "C-H", "radicals_formed": "COc1c(N(C)C)[c]ccc1CN + hydrogen atom, [H]", "bond_dissociation_enthalpy_kcal_per_mol": 111.8}
{"bond": "C-H", "radicals_formed": "COc1c(CN)c[c]cc1N(C)C + hydrogen atom, [H]", "bond_dissociation_enthalpy_kcal_per_mol": 112.5}
{"bond": "C-H", "radicals_formed": "COc1c(CN)[c]ccc1N(C)C + hydrogen atom, [H]", "bond_dissociation_enthalpy_kcal_per_mol": 113.0}